Relaxed molecules, calculated positions (Å). Atoms in no particular order

atom	x (Å)	y (Å)	z (Å)
C1	-0.534	-0.880	2.403
H2	-1.305	-1.348	4.037
C3	0.715	1.093	-1.800
C4	0.248	-0.338	0.102
H5	-1.197	0.115	-1.386
O6	0.950	2.424	-3.641
C7	-0.590	-1.242	0.940
C8	-0.189	0.240	-1.017
O9	0.069	1.594	-2.873
H10	1.766	2.351	-3.102
O11	0.189	-0.058	2.895
O12	-1.404	-1.619	3.115
O13	1.875	1.345	-1.574
H14	1.266	-0.156	0.422
H15	-0.228	-2.271	0.861
H16	-1.630	-1.253	0.617

Bonds of each atom but hydrogen, with their lengths:
C1: C7 1.508, O11 1.200, O12 1.345
C3: C8 1.469, O9 1.349, O13 1.208
C4: C7 1.491, C8 1.333, H14 1.083
O6: O9 1.433, H10 0.981
C7: C1 1.508, C4 1.491, H15 1.094, H16 1.089
C8: C3 1.469, C4 1.333, H5 1.081
O9: C3 1.349, O6 1.433
O11: C1 1.200
O12: C1 1.345, H2 0.966
O13: C3 1.208

Double bonds: C1=O11, C3=O13, C4=C8

C4=C8 E: C7 and C3 on opposite sides

SMILES: O=C(O)C/C=C/C(=O)OO

Atoms in the order of the SMILES: O11, C1, O12, C7, C4, C8, C3, O13, O9, O6


atom	x (Å)	y (Å)	z (Å)
O1	-1.475	-0.901	-0.817
H2	-1.204	-1.605	-0.221
C3	0.770	-0.559	1.269
F4	2.034	-0.825	1.669
F5	0.056	-1.721	1.419
Cl6	-0.097	2.782	-0.978
H7	0.338	0.177	1.944
C8	-0.620	0.155	-0.671
H9	1.393	0.732	-0.286
C10	0.761	-0.145	-0.181
H11	-2.080	1.508	-1.367
C12	-1.072	1.362	-1.017
H13	1.194	-0.961	-0.762

Bonds of each atom but hydrogen, with their lengths:
O1: H2 0.961, C8 1.367
C3: F4 1.352, F5 1.372, H7 1.088, C10 1.508
F4: C3 1.352
F5: C3 1.372
Cl6: C12 1.723
C8: O1 1.367, C10 1.496, C12 1.334
C10: C3 1.508, C8 1.496, H9 1.086, H13 1.091
C12: Cl6 1.723, C8 1.334, H11 1.077

Double bond: C8=C12

C8=C12 E: O1 and Cl6 on opposite sides

SMILES: O/C(=C/Cl)CC(F)F

Atoms in the order of the SMILES: O1, C8, C12, Cl6, C10, C3, F5, F4


atom	x (Å)	y (Å)	z (Å)
C1	-0.601	-0.322	0.599
H2	-2.303	1.293	-2.469
H3	-0.146	1.203	-1.487
H4	2.184	-1.414	1.764
H5	1.339	-0.043	-0.211
H6	-1.187	-0.580	1.473
O7	-1.402	-0.061	-0.456
N8	-1.668	0.547	-2.714
H9	-0.067	-0.510	-1.960
C10	1.458	-0.616	1.915
H11	0.746	-0.954	2.675
H12	1.635	1.246	2.421
C13	-0.735	0.304	-1.675
C14	0.736	-0.303	0.648
O15	2.221	0.488	2.393
H16	-2.213	-0.279	-2.915

Bonds of each atom but hydrogen, with their lengths:
C1: H6 1.083, O7 1.350, C14 1.338
O7: C1 1.350, C13 1.437
N8: H2 1.010, C13 1.417, H16 1.010
C10: H4 1.089, H11 1.095, C14 1.491, O15 1.425
C13: H3 1.091, O7 1.437, N8 1.417, H9 1.091
C14: C1 1.338, H5 1.081, C10 1.491
O15: C10 1.425, H12 0.959

Double bond: C1=C14

C1=C14 E: O7 and C10 on opposite sides

SMILES: NCO/C=C/CO

Atoms in the order of the SMILES: N8, C13, O7, C1, C14, C10, O15


atom	x (Å)	y (Å)	z (Å)
O1	0.549	-2.478	-0.866
H2	-1.468	1.909	-2.171
C3	-1.271	1.426	-1.210
C4	-0.108	0.457	-1.375
S5	1.413	-1.481	-0.298
C6	1.225	1.044	0.677
H7	2.444	-1.244	1.812
C8	-2.551	0.811	-0.722
H9	0.963	-2.259	1.881
H10	-3.775	-0.830	-0.259
H11	0.708	0.941	-1.913
H12	2.465	-2.912	1.172
H13	1.494	2.334	2.320
C14	-2.808	-0.492	-0.600
H15	-0.984	2.232	-0.530
H16	-2.078	-1.255	-0.839
C17	1.863	-2.019	1.322
C18	0.904	1.549	1.867
O19	2.610	-1.094	-0.991
H20	-3.336	1.517	-0.468
H21	0.038	1.196	2.413
H22	-0.416	-0.404	-1.966
H23	-0.400	-0.345	0.619
C24	0.425	-0.013	-0.013
H25	2.092	1.408	0.138

Bonds of each atom but hydrogen, with their lengths:
O1: S5 1.436
C3: H2 1.093, C4 1.523, C8 1.502, H15 1.093
C4: C3 1.523, H11 1.091, H22 1.089, C24 1.536
S5: O1 1.436, C17 1.765, O19 1.436, C24 1.792
C6: C18 1.332, C24 1.494, H25 1.084
C8: C3 1.502, C14 1.334, H20 1.086
C14: C8 1.334, H10 1.080, H16 1.083
C17: S5 1.765, H7 1.085, H9 1.086, H12 1.087
C18: C6 1.332, H13 1.081, H21 1.083
O19: S5 1.436
C24: C4 1.536, S5 1.792, C6 1.494, H23 1.091

Double bonds: O1=S5, S5=O19, C6=C18, C8=C14

C24 [C@H]: H23, C6, S5 anticlockwise seen from C4

SMILES: C=CCC[C@H](C=C)S(C)(=O)=O

Atoms in the order of the SMILES: C14, C8, C3, C4, C24, C6, C18, S5, C17, O19, O1